Bond strengths, computed (isolated molecules, 298.15 K, from a machine-learned potential, ±2 kJ/mol):

**O=C(C=Cc1ccncc1)OCC1CC1**

bond: radicals formed; bond dissociation enthalpy (kJ/mol)
C-O: [O]C(=O)C=Cc1ccncc1 + [CH2]C1CC1; 368
C-H: O=C(C=Cc1ccncc1)O[CH]C1CC1 + [H] (hydrogen atom); 401
C-C: [CH2]OC(=O)C=Cc1ccncc1 + [CH]1CC1; 412
C-O: O=[C]C=Cc1ccncc1 + [O]CC1CC1; 418
C-C: O=[C]OCC1CC1 + [CH]=Cc1ccncc1; 442
C-H: O=C(C=[C]c1ccncc1)OCC1CC1 + [H] (hydrogen atom); 442
C-H: O=C(C=Cc1ccncc1)OC[C]1CC1 + [H] (hydrogen atom); 449
C-H: O=C(C=Cc1c[c]ncc1)OCC1CC1 + [H] (hydrogen atom); 450
C-H: O=C(C=Cc1ccncc1)OCC1[CH]C1 + [H] (hydrogen atom); 456
C-H: O=C([C]=Cc1ccncc1)OCC1CC1 + [H] (hydrogen atom); 470
C-H: O=C(C=Cc1[c]cncc1)OCC1CC1 + [H] (hydrogen atom); 472
C-C: [CH]=CC(=O)OCC1CC1 + [c]1ccncc1; 493

**CCNC(=O)OCCO**

C-C: [CH3] (methyl radical) + [CH2]NC(=O)OCCO; 354
C-C: [CH2]OC(=O)NCC + [CH2]O; 368
C-H: CCNC(=O)OC[CH]O + [H] (hydrogen atom); 382
C-O: CCNC([O])=O + [CH2]CO; 382
C-H: C[CH]NC(=O)OCCO + [H] (hydrogen atom); 396
C-O: [CH2]COC(=O)NCC + [OH] (hydroxyl radical); 405
C-N: [CH2]C (ethyl radical) + [NH]C(=O)OCCO; 407
C-H: CCNC(=O)O[CH]CO + [H] (hydrogen atom); 417
C-O: CCN[C]=O + [O]CCO; 419
C-H: [CH2]CNC(=O)OCCO + [H] (hydrogen atom); 429
C-N: CC[NH] + O=[C]OCCO; 431
O-H: CCNC(=O)OCC[O] + [H] (hydrogen atom); 449
N-H: CC[N]C(=O)OCCO + [H] (hydrogen atom); 454

**CN(C)c1cccc2ccc(C(C)(C)C)cc12**

C-N: [CH3] (methyl radical) + C[N]c1cccc2ccc(C(C)(C)C)cc12; 275
C-C: C[C](C)c1ccc2cccc(N(C)C)c2c1 + [CH3] (methyl radical); 315
C-H: [CH2]N(C)c1cccc2ccc(C(C)(C)C)cc12 + [H] (hydrogen atom); 384
C-N: C[N]C + CC(C)(C)c1ccc2ccc[c]c2c1; 392
C-C: CN(C)c1cccc2cc[c]cc12 + C[C](C)C (tert-butyl radical); 414
C-H: [CH2]C(C)(C)c1ccc2cccc(N(C)C)c2c1 + [H] (hydrogen atom); 429
C-H: CN(C)c1cccc2ccc(C(C)(C)C)[c]c12 + [H] (hydrogen atom); 463
C-H: CN(C)c1cccc2c[c]c(C(C)(C)C)cc12 + [H] (hydrogen atom); 466
C-H: CN(C)c1[c]ccc2ccc(C(C)(C)C)cc12 + [H] (hydrogen atom); 469
C-H: CN(C)c1c[c]cc2ccc(C(C)(C)C)cc12 + [H] (hydrogen atom); 469
C-H: CN(C)c1cccc2[c]cc(C(C)(C)C)cc12 + [H] (hydrogen atom); 471
C-H: CN(C)c1cc[c]c2ccc(C(C)(C)C)cc12 + [H] (hydrogen atom); 475

**N#CCC(=S)CBr**

C-Br: [CH2]C(=S)CC#N + [Br] (bromine atom); 208
C-C: [CH2]C#N + S=[C]CBr; 321
C-H: N#C[CH]C(=S)CBr + [H] (hydrogen atom); 336
C-H: N#CCC(=S)[CH]Br + [H] (hydrogen atom); 338
C-C: N#CC[C]=S + [CH2]Br; 355
C-C: [C]#N + [CH2]C(=S)CBr; 416

**CS(=O)(=O)C1CC1C=CCl**

C-S: [CH3] (methyl radical) + O=[S](=O)C1CC1C=CCl; 311
C-S: C[S](=O)=O + ClC=CC1[CH]C1; 347
C-Cl: [CH]=CC1CC1S(C)(=O)=O + [Cl] (chlorine atom); 401
C-H: CS(=O)(=O)C1C[C]1C=CCl + [H] (hydrogen atom); 401
C-H: [CH2]S(=O)(=O)C1CC1C=CCl + [H] (hydrogen atom); 440
C-H: CS(=O)(=O)C1CC1[C]=CCl + [H] (hydrogen atom); 451
C-H: CS(=O)(=O)[C]1CC1C=CCl + [H] (hydrogen atom); 452
C-H: CS(=O)(=O)C1[CH]C1C=CCl + [H] (hydrogen atom); 460
C-H: CS(=O)(=O)C1CC1C=[C]Cl + [H] (hydrogen atom); 462
C-C: CS(=O)(=O)C1[CH]C1 + [CH]=CCl; 473

**FCCCCCC(F)(F)F**

C-C: [CH2]CCF + [CH2]CC(F)(F)F; 377
C-C: [CH2]CF + [CH2]CCC(F)(F)F; 378
C-C: [CH2]F + [CH2]CCCC(F)(F)F; 384
C-C: [CH2]CCCF + [CH2]C(F)(F)F; 389
C-H: F[CH]CCCCC(F)(F)F + [H] (hydrogen atom); 417
C-H: FCC[CH]CCC(F)(F)F + [H] (hydrogen atom); 417
C-H: FCCC[CH]CC(F)(F)F + [H] (hydrogen atom); 417
C-H: FC[CH]CCCC(F)(F)F + [H] (hydrogen atom); 419
C-C: [CH2]CCCCF + F[C](F)F; 426
C-H: FCCCC[CH]C(F)(F)F + [H] (hydrogen atom); 427
C-F: [F] (fluorine atom) + [CH2]CCCCC(F)(F)F; 473
C-F: FCCCCC[C](F)F + [F] (fluorine atom); 535

**NC(Cl)C(=O)NCC(=O)O**

C-Cl: N[CH]C(=O)NCC(=O)O + [Cl] (chlorine atom); 305
C-N: [NH2] (amino radical) + O=C(O)CNC(=O)[CH]Cl; 349
C-C: N[CH]Cl + O=[C]NCC(=O)O; 350
C-H: NC(Cl)C(=O)N[CH]C(=O)O + [H] (hydrogen atom); 355
C-H: N[C](Cl)C(=O)NCC(=O)O + [H] (hydrogen atom); 355
C-C: [CH2]NC(=O)C(N)Cl + O=[C]O; 361
C-N: [NH]C(=O)C(N)Cl + [CH2]C(=O)O; 391
C-N: NC(Cl)[C]=O + [NH]CC(=O)O; 418
N-H: [NH]C(Cl)C(=O)NCC(=O)O + [H] (hydrogen atom); 440
C-O: NC(Cl)C(=O)NC[C]=O + [OH] (hydroxyl radical); 465
N-H: NC(Cl)C(=O)[N]CC(=O)O + [H] (hydrogen atom); 466
O-H: NC(Cl)C(=O)NCC([O])=O + [H] (hydrogen atom); 470

**O=C(O)CC(=O)C(F)F**

C-C: [CH2]C(=O)O + O=[C]C(F)F; 338
C-C: O=[C]CC(=O)O + F[CH]F; 346
C-C: O=[C]O + [CH2]C(=O)C(F)F; 349
C-H: O=C(O)[CH]C(=O)C(F)F + [H] (hydrogen atom); 388
C-H: O=C(O)CC(=O)[C](F)F + [H] (hydrogen atom); 391
C-F: O=C(O)CC(=O)[CH]F + [F] (fluorine atom); 449
C-O: O=[C]CC(=O)C(F)F + [OH] (hydroxyl radical); 460
O-H: [O]C(=O)CC(=O)C(F)F + [H] (hydrogen atom); 466